Bond dissociation enthalpies (computed, gas phase, 298.15 K, some bonds left out, from a machine-learned potential, ±0.02 eV):

COC1CCCC(OP(=O)(OC)OC)C1:

{"bond": "C-O", "radicals_formed": "[CH3] (methyl radical) + COP(=O)(OC)OC1CCCC([O])C1", "bond_dissociation_enthalpy_ev": 3.634}
{"bond": "C-O", "radicals_formed": "C[O] (methoxy radical) + COP(=O)(OC)OC1C[CH]CCC1", "bond_dissociation_enthalpy_ev": 3.723}
{"bond": "C-O", "radicals_formed": "COC1CCCC(OP([O])(=O)OC)C1 + [CH3] (methyl radical)", "bond_dissociation_enthalpy_ev": 3.878}
{"bond": "C-O", "radicals_formed": "COC1C[CH]CCC1 + COP([O])(=O)OC", "bond_dissociation_enthalpy_ev": 4.076}
{"bond": "C-H", "radicals_formed": "CO[C]1CCCC(OP(=O)(OC)OC)C1 + [H] (hydrogen atom)", "bond_dissociation_enthalpy_ev": 4.118}
{"bond": "C-H", "radicals_formed": "[CH2]OC1CCCC(OP(=O)(OC)OC)C1 + [H] (hydrogen atom)", "bond_dissociation_enthalpy_ev": 4.130}
{"bond": "C-H", "radicals_formed": "COC1CCC[C](OP(=O)(OC)OC)C1 + [H] (hydrogen atom)", "bond_dissociation_enthalpy_ev": 4.238}
{"bond": "C-H", "radicals_formed": "COC1C[CH]CC(OP(=O)(OC)OC)C1 + [H] (hydrogen atom)", "bond_dissociation_enthalpy_ev": 4.287}
{"bond": "C-H", "radicals_formed": "[CH2]OP(=O)(OC)OC1CCCC(OC)C1 + [H] (hydrogen atom)", "bond_dissociation_enthalpy_ev": 4.322}
{"bond": "C-H", "radicals_formed": "COC1CC[CH]C(OP(=O)(OC)OC)C1 + [H] (hydrogen atom)", "bond_dissociation_enthalpy_ev": 4.323}
{"bond": "C-H", "radicals_formed": "COC1[CH]CCC(OP(=O)(OC)OC)C1 + [H] (hydrogen atom)", "bond_dissociation_enthalpy_ev": 4.326}
{"bond": "C-H", "radicals_formed": "COC1[CH]C(OP(=O)(OC)OC)CCC1 + [H] (hydrogen atom)", "bond_dissociation_enthalpy_ev": 4.402}
{"bond": "O-P", "radicals_formed": "COC1CCCC(O[P](=O)OC)C1 + C[O] (methoxy radical)", "bond_dissociation_enthalpy_ev": 4.825}
{"bond": "O-P", "radicals_formed": "COC1CCCC([O])C1 + CO[P](=O)OC", "bond_dissociation_enthalpy_ev": 4.955}

COC1CCCC(P(=O)(OC)OC)C1:

{"bond": "C-O", "radicals_formed": "[CH3] (methyl radical) + COP(=O)(OC)C1CCCC([O])C1", "bond_dissociation_enthalpy_ev": 3.648}
{"bond": "C-O", "radicals_formed": "C[O] (methoxy radical) + COP(=O)(OC)C1C[CH]CCC1", "bond_dissociation_enthalpy_ev": 3.777}
{"bond": "C-O", "radicals_formed": "COC1CCCC(P([O])(=O)OC)C1 + [CH3] (methyl radical)", "bond_dissociation_enthalpy_ev": 3.901}
{"bond": "C-P", "radicals_formed": "COC1C[CH]CCC1 + CO[P](=O)OC", "bond_dissociation_enthalpy_ev": 3.935}
{"bond": "C-H", "radicals_formed": "COC1CCC[C](P(=O)(OC)OC)C1 + [H] (hydrogen atom)", "bond_dissociation_enthalpy_ev": 4.133}
{"bond": "C-H", "radicals_formed": "[CH2]OC1CCCC(P(=O)(OC)OC)C1 + [H] (hydrogen atom)", "bond_dissociation_enthalpy_ev": 4.135}
{"bond": "C-H", "radicals_formed": "CO[C]1CCCC(P(=O)(OC)OC)C1 + [H] (hydrogen atom)", "bond_dissociation_enthalpy_ev": 4.141}
{"bond": "C-H", "radicals_formed": "[CH2]OP(=O)(OC)C1CCCC(OC)C1 + [H] (hydrogen atom)", "bond_dissociation_enthalpy_ev": 4.264}
{"bond": "C-H", "radicals_formed": "COC1C[CH]CC(P(=O)(OC)OC)C1 + [H] (hydrogen atom)", "bond_dissociation_enthalpy_ev": 4.315}
{"bond": "C-H", "radicals_formed": "COC1[CH]CCC(P(=O)(OC)OC)C1 + [H] (hydrogen atom)", "bond_dissociation_enthalpy_ev": 4.316}
{"bond": "C-H", "radicals_formed": "COC1CC[CH]C(P(=O)(OC)OC)C1 + [H] (hydrogen atom)", "bond_dissociation_enthalpy_ev": 4.325}
{"bond": "C-H", "radicals_formed": "COC1[CH]C(P(=O)(OC)OC)CCC1 + [H] (hydrogen atom)", "bond_dissociation_enthalpy_ev": 4.355}
{"bond": "O-P", "radicals_formed": "COC1CCCC([P](=O)OC)C1 + C[O] (methoxy radical)", "bond_dissociation_enthalpy_ev": 4.734}

COC1CCCC(S)C1:

{"bond": "C-S", "radicals_formed": "COC1C[CH]CCC1 + [SH] (sulfanyl radical)", "bond_dissociation_enthalpy_ev": 3.248}
{"bond": "C-O", "radicals_formed": "[CH3] (methyl radical) + [O]C1CCCC(S)C1", "bond_dissociation_enthalpy_ev": 3.643}
{"bond": "C-O", "radicals_formed": "C[O] (methoxy radical) + SC1C[CH]CCC1", "bond_dissociation_enthalpy_ev": 3.750}
{"bond": "S-H", "radicals_formed": "COC1CCCC([S])C1 + [H] (hydrogen atom)", "bond_dissociation_enthalpy_ev": 3.801}
{"bond": "C-H", "radicals_formed": "COC1CCC[C](S)C1 + [H] (hydrogen atom)", "bond_dissociation_enthalpy_ev": 4.047}
{"bond": "C-H", "radicals_formed": "[CH2]OC1CCCC(S)C1 + [H] (hydrogen atom)", "bond_dissociation_enthalpy_ev": 4.149}
{"bond": "C-H", "radicals_formed": "CO[C]1CCCC(S)C1 + [H] (hydrogen atom)", "bond_dissociation_enthalpy_ev": 4.152}
{"bond": "C-H", "radicals_formed": "COC1C[CH]CC(S)C1 + [H] (hydrogen atom)", "bond_dissociation_enthalpy_ev": 4.301}
{"bond": "C-H", "radicals_formed": "COC1CC[CH]C(S)C1 + [H] (hydrogen atom)", "bond_dissociation_enthalpy_ev": 4.318}
{"bond": "C-H", "radicals_formed": "COC1[CH]CCC(S)C1 + [H] (hydrogen atom)", "bond_dissociation_enthalpy_ev": 4.319}
{"bond": "C-H", "radicals_formed": "COC1[CH]C(S)CCC1 + [H] (hydrogen atom)", "bond_dissociation_enthalpy_ev": 4.336}

COC1CCCC([N+](=O)[O-])C1:

{"bond": "C-N", "radicals_formed": "COC1C[CH]CCC1 + O=[N+][O-]", "bond_dissociation_enthalpy_ev": 2.738}
{"bond": "C-O", "radicals_formed": "[CH3] (methyl radical) + [O]C1CCCC([N+](=O)[O-])C1", "bond_dissociation_enthalpy_ev": 3.681}
{"bond": "C-O", "radicals_formed": "C[O] (methoxy radical) + O=[N+]([O-])C1C[CH]CCC1", "bond_dissociation_enthalpy_ev": 3.760}
{"bond": "C-H", "radicals_formed": "COC1CCC[C]([N+](=O)[O-])C1 + [H] (hydrogen atom)", "bond_dissociation_enthalpy_ev": 4.074}
{"bond": "C-H", "radicals_formed": "CO[C]1CCCC([N+](=O)[O-])C1 + [H] (hydrogen atom)", "bond_dissociation_enthalpy_ev": 4.166}
{"bond": "C-H", "radicals_formed": "[CH2]OC1CCCC([N+](=O)[O-])C1 + [H] (hydrogen atom)", "bond_dissociation_enthalpy_ev": 4.191}
{"bond": "C-H", "radicals_formed": "COC1CC[CH]C([N+](=O)[O-])C1 + [H] (hydrogen atom)", "bond_dissociation_enthalpy_ev": 4.313}
{"bond": "C-H", "radicals_formed": "COC1C[CH]CC([N+](=O)[O-])C1 + [H] (hydrogen atom)", "bond_dissociation_enthalpy_ev": 4.316}
{"bond": "C-H", "radicals_formed": "COC1[CH]CCC([N+](=O)[O-])C1 + [H] (hydrogen atom)", "bond_dissociation_enthalpy_ev": 4.333}
{"bond": "C-H", "radicals_formed": "COC1[CH]C([N+](=O)[O-])CCC1 + [H] (hydrogen atom)", "bond_dissociation_enthalpy_ev": 4.382}

COOC1CCCC(CN)C1:

{"bond": "O-O", "radicals_formed": "C[O] (methoxy radical) + NCC1CCCC([O])C1", "bond_dissociation_enthalpy_ev": 1.700}
{"bond": "C-O", "radicals_formed": "[CH3] (methyl radical) + NCC1CCCC(O[O])C1", "bond_dissociation_enthalpy_ev": 2.863}
{"bond": "C-O", "radicals_formed": "CO[O] + NCC1C[CH]CCC1", "bond_dissociation_enthalpy_ev": 3.063}
{"bond": "C-C", "radicals_formed": "COOC1C[CH]CCC1 + [CH2]N", "bond_dissociation_enthalpy_ev": 3.532}
{"bond": "C-N", "radicals_formed": "[CH2]C1CCCC(OOC)C1 + [NH2] (amino radical)", "bond_dissociation_enthalpy_ev": 3.725}
{"bond": "C-H", "radicals_formed": "COOC1CCCC([CH]N)C1 + [H] (hydrogen atom)", "bond_dissociation_enthalpy_ev": 4.000}
{"bond": "C-H", "radicals_formed": "COOC1CCC[C](CN)C1 + [H] (hydrogen atom)", "bond_dissociation_enthalpy_ev": 4.228}
{"bond": "C-H", "radicals_formed": "COOC1C[CH]CC(CN)C1 + [H] (hydrogen atom)", "bond_dissociation_enthalpy_ev": 4.291}
{"bond": "N-H", "radicals_formed": "COOC1CCCC(C[NH])C1 + [H] (hydrogen atom)", "bond_dissociation_enthalpy_ev": 4.300}
{"bond": "C-H", "radicals_formed": "COOC1CC[CH]C(CN)C1 + [H] (hydrogen atom)", "bond_dissociation_enthalpy_ev": 4.305}
{"bond": "C-H", "radicals_formed": "COOC1[CH]C(CN)CCC1 + [H] (hydrogen atom)", "bond_dissociation_enthalpy_ev": 4.326}
{"bond": "C-H", "radicals_formed": "COOC1[CH]CCC(CN)C1 + [H] (hydrogen atom)", "bond_dissociation_enthalpy_ev": 4.348}

COOC1CCCC(O)C1:

{"bond": "O-O", "radicals_formed": "C[O] (methoxy radical) + [O]C1CCCC(O)C1", "bond_dissociation_enthalpy_ev": 1.677}
{"bond": "C-O", "radicals_formed": "[CH3] (methyl radical) + [O]OC1CCCC(O)C1", "bond_dissociation_enthalpy_ev": 2.900}
{"bond": "C-O", "radicals_formed": "CO[O] + OC1C[CH]CCC1", "bond_dissociation_enthalpy_ev": 3.066}
{"bond": "C-H", "radicals_formed": "COOC1CCC[C](O)C1 + [H] (hydrogen atom)", "bond_dissociation_enthalpy_ev": 4.109}
{"bond": "C-O", "radicals_formed": "COOC1C[CH]CCC1 + [OH] (hydroxyl radical)", "bond_dissociation_enthalpy_ev": 4.169}
{"bond": "C-H", "radicals_formed": "COOC1C[CH]CC(O)C1 + [H] (hydrogen atom)", "bond_dissociation_enthalpy_ev": 4.287}
{"bond": "C-H", "radicals_formed": "COOC1[CH]CCC(O)C1 + [H] (hydrogen atom)", "bond_dissociation_enthalpy_ev": 4.321}
{"bond": "C-H", "radicals_formed": "COOC1CC[CH]C(O)C1 + [H] (hydrogen atom)", "bond_dissociation_enthalpy_ev": 4.344}
{"bond": "C-H", "radicals_formed": "COOC1[CH]C(O)CCC1 + [H] (hydrogen atom)", "bond_dissociation_enthalpy_ev": 4.404}
{"bond": "O-H", "radicals_formed": "COOC1CCCC([O])C1 + [H] (hydrogen atom)", "bond_dissociation_enthalpy_ev": 4.602}

COOC1CCCCC1:

{"bond": "O-O", "radicals_formed": "C[O] (methoxy radical) + [O]C1CCCCC1", "bond_dissociation_enthalpy_ev": 1.691}
{"bond": "C-O", "radicals_formed": "[CH3] (methyl radical) + [O]OC1CCCCC1", "bond_dissociation_enthalpy_ev": 2.865}
{"bond": "C-O", "radicals_formed": "CO[O] + [CH]1CCCCC1", "bond_dissociation_enthalpy_ev": 3.066}
{"bond": "C-H", "radicals_formed": "COOC1C[CH]CCC1 + [H] (hydrogen atom)", "bond_dissociation_enthalpy_ev": 4.293}
{"bond": "C-H", "radicals_formed": "COOC1CC[CH]CC1 + [H] (hydrogen atom)", "bond_dissociation_enthalpy_ev": 4.305}
{"bond": "C-H", "radicals_formed": "COOC1[CH]CCCC1 + [H] (hydrogen atom)", "bond_dissociation_enthalpy_ev": 4.343}

COP(=O)(OC)C1CCCC(C(F)(F)F)C1:

{"bond": "C-O", "radicals_formed": "[CH3] (methyl radical) + COP([O])(=O)C1CCCC(C(F)(F)F)C1", "bond_dissociation_enthalpy_ev": 3.901}
{"bond": "C-P", "radicals_formed": "CO[P](=O)OC + FC(F)(F)C1C[CH]CCC1", "bond_dissociation_enthalpy_ev": 3.911}
{"bond": "C-H", "radicals_formed": "COP(=O)(OC)[C]1CCCC(C(F)(F)F)C1 + [H] (hydrogen atom)", "bond_dissociation_enthalpy_ev": 4.153}
{"bond": "C-H", "radicals_formed": "COP(=O)(OC)C1[CH]CCC(C(F)(F)F)C1 + [H] (hydrogen atom)", "bond_dissociation_enthalpy_ev": 4.248}
{"bond": "C-H", "radicals_formed": "[CH2]OP(=O)(OC)C1CCCC(C(F)(F)F)C1 + [H] (hydrogen atom)", "bond_dissociation_enthalpy_ev": 4.276}
{"bond": "C-H", "radicals_formed": "COP(=O)(OC)C1[CH]C(C(F)(F)F)CCC1 + [H] (hydrogen atom)", "bond_dissociation_enthalpy_ev": 4.296}
{"bond": "C-H", "radicals_formed": "COP(=O)(OC)C1C[CH]CC(C(F)(F)F)C1 + [H] (hydrogen atom)", "bond_dissociation_enthalpy_ev": 4.311}
{"bond": "C-H", "radicals_formed": "COP(=O)(OC)C1CCC[C](C(F)(F)F)C1 + [H] (hydrogen atom)", "bond_dissociation_enthalpy_ev": 4.324}
{"bond": "C-H", "radicals_formed": "COP(=O)(OC)C1CC[CH]C(C(F)(F)F)C1 + [H] (hydrogen atom)", "bond_dissociation_enthalpy_ev": 4.348}
{"bond": "C-C", "radicals_formed": "COP(=O)(OC)C1C[CH]CCC1 + F[C](F)F", "bond_dissociation_enthalpy_ev": 4.370}
{"bond": "O-P", "radicals_formed": "C[O] (methoxy radical) + CO[P](=O)C1CCCC(C(F)(F)F)C1", "bond_dissociation_enthalpy_ev": 4.746}
{"bond": "C-F", "radicals_formed": "COP(=O)(OC)C1CCCC([C](F)F)C1 + [F] (fluorine atom)", "bond_dissociation_enthalpy_ev": 5.538}